**Bond strengths, computed (isolated molecules, 298.15 K, ±0.5 kcal/mol)**

N#Cc1cc(CO)no1

bond: radicals formed; bond dissociation enthalpy (kcal/mol)
C-H: N#Cc1cc([CH]O)no1 + [H]; 83.1
C-O: [CH2]c1cc(C#N)on1 + [OH]; 84.0
C-C: N#Cc1c[c]no1 + [CH2]O; 105.9
O-H: N#Cc1cc(C[O])no1 + [H]; 106.4
C-H: N#Cc1[c]c(CO)no1 + [H]; 122.9
C-C: [C]#N + OCc1c[c]on1; 134.0

N#Cc1cc(Cc2ccccc2)on1

C-H: N#Cc1cc([CH]c2ccccc2)on1 + [H]; 81.2
C-C: [CH2]c1cc(C#N)no1 + [c]1ccccc1; 91.4
C-C: N#Cc1c[c]on1 + [CH2]c1ccccc1; 101.7
C-H: N#Cc1cc(Cc2[c]cccc2)on1 + [H]; 113.0
C-H: N#Cc1cc(Cc2c[c]ccc2)on1 + [H]; 113.0
C-H: N#Cc1cc(Cc2cc[c]cc2)on1 + [H]; 113.2
C-H: N#Cc1[c]c(Cc2ccccc2)on1 + [H]; 123.3
C-C: [C]#N + [c]1cc(Cc2ccccc2)on1; 133.2

N#Cc1cc(Cl)no1

C-Cl: N#Cc1c[c]no1 + [Cl]; 97.8
C-H: N#Cc1[c]c(Cl)no1 + [H]; 123.8
C-C: [C]#N + Clc1c[c]on1; 133.0

N#Cc1cc(Cl)on1

C-Cl: N#Cc1c[c]on1 + [Cl]; 99.6
C-H: N#Cc1[c]c(Cl)on1 + [H]; 124.0
C-C: [C]#N + Clc1c[c]no1; 131.6

N#Cc1cc(O)no1

O-H: N#Cc1cc([O])no1 + [H]; 95.6
C-O: N#Cc1c[c]no1 + [OH]; 118.1
C-H: N#Cc1[c]c(O)no1 + [H]; 123.5
C-C: [C]#N + Oc1c[c]on1; 133.6

N#Cc1cc([N+](=O)[O-])on1

C-N: N#Cc1c[c]on1 + O=[N+][O-]; 68.0
C-H: N#Cc1[c]c([N+](=O)[O-])on1 + [H]; 124.9
C-C: [C]#N + O=[N+]([O-])c1c[c]no1; 130.8

NC(=O)c1cc(-c2ccccc2)no1

C-N: [NH2] + O=[C]c1cc(-c2ccccc2)no1; 103.1
C-C: N[C]=O + [c]1cc(-c2ccccc2)no1; 107.4
C-H: NC(=O)c1cc(-c2[c]cccc2)no1 + [H]; 112.7
C-H: NC(=O)c1cc(-c2c[c]ccc2)no1 + [H]; 112.9
C-H: NC(=O)c1cc(-c2cc[c]cc2)no1 + [H]; 113.0
N-H: [NH]C(=O)c1cc(-c2ccccc2)no1 + [H]; 115.2
C-H: NC(=O)c1[c]c(-c2ccccc2)no1 + [H]; 122.0
C-C: NC(=O)c1c[c]no1 + [c]1ccccc1; 124.0

NC(=O)c1cc(-c2ccccc2)on1

C-N: [NH2] + O=[C]c1cc(-c2ccccc2)on1; 103.8
C-C: N[C]=O + [c]1cc(-c2ccccc2)on1; 106.6
C-H: NC(=O)c1cc(-c2c[c]ccc2)on1 + [H]; 113.1
C-H: NC(=O)c1cc(-c2cc[c]cc2)on1 + [H]; 113.1
C-H: NC(=O)c1cc(-c2[c]cccc2)on1 + [H]; 113.2
N-H: [NH]C(=O)c1cc(-c2ccccc2)on1 + [H]; 116.2
C-H: NC(=O)c1[c]c(-c2ccccc2)on1 + [H]; 122.8
C-C: NC(=O)c1c[c]on1 + [c]1ccccc1; 127.5